Calculated electron affinities of radicals (gas phase, 298.15 K, ±0.03 eV):

radical,anion,electron affinity (eV)
CCC(C[O])c1cc(NCC2CC(CO)CS2)cc(N(C)C)c1,CCC(C[O-])c1cc(NCC2CC(CO)CS2)cc(N(C)C)c1,3.068
CCC(CO)c1cc([N]CC2CC(CO)CS2)cc(N(C)C)c1,CCC(CO)c1cc([N-]CC2CC(CO)CS2)cc(N(C)C)c1,2.038
CCC(CO)c1cc(NCC2CC(C[O])CS2)cc(N(C)C)c1,CCC(CO)c1cc(NCC2CC(C[O-])CS2)cc(N(C)C)c1,2.381
CCC(C[O])c1ccncc1,CCC(C[O-])c1ccncc1,2.344